## Computed vibrations (isolated molecules, harmonic)

### O=C1CC[C@H](Cl)C[C@H]1[N+](=O)[O-], C6H8ClNO3

Frequencies (harmonic, cm-1): 46, 80, 97, 168, 184, 227, 290, 352, 362, 429, 487, 528, 575, 644, 676, 736, 769, 805, 880, 886, 945, 980, 1017, 1060, 1087, 1120, 1152, 1160, 1220, 1254, 1287, 1302, 1341, 1348, 1363, 1383, 1388, 1408, 1476, 1486, 1499, 1623, 1797, 3041, 3053, 3067, 3109, 3114, 3119, 3126, 3134
Zero-point energy: 91.0 kcal/mol
Entropy at 298.15 K (vibrations below 60 cm^-1 counted as 60): 416.5 J/(mol K)
Rotational constants (GHz): 1.564, 0.702, 0.591

### O=C1CC[C@H](Cl)C[C@@H]1[N+](=O)[O-], C6H8ClNO3

Frequencies (harmonic, cm-1): 46, 82, 102, 148, 195, 227, 287, 314, 324, 430, 441, 502, 544, 654, 704, 748, 778, 824, 884, 908, 930, 999, 1014, 1071, 1098, 1127, 1140, 1170, 1228, 1262, 1284, 1299, 1328, 1344, 1364, 1380, 1390, 1403, 1477, 1497, 1512, 1626, 1801, 3036, 3056, 3071, 3077, 3094, 3119, 3132, 3134
Zero-point energy: 90.9 kcal/mol
Entropy at 298.15 K (vibrations below 60 cm^-1 counted as 60): 419.6 J/(mol K)
Rotational constants (GHz): 1.650, 0.618, 0.495

### O=C1CC[C@H](F)C[C@@H]1c1ccccc1, C12H13FO

Frequencies (harmonic, cm-1): 40, 59, 81, 103, 193, 211, 253, 261, 323, 362, 410, 426, 466, 481, 527, 557, 627, 644, 708, 711, 755, 778, 838, 855, 859, 912, 926, 967, 985, 1002, 1005, 1020, 1049, 1056, 1072, 1092, 1096, 1120, 1144, 1173, 1177, 1203, 1227, 1247, 1269, 1282, 1323, 1327, 1338, 1349, 1358, 1393, 1408, 1412, 1481, 1490, 1495, 1515, 1535, 1634, 1655, 1781, 3009, 3030, 3032, 3048, 3053, 3106, 3110, 3126, 3167, 3181, 3190, 3198, 3208
Zero-point energy: 140.8 kcal/mol
Entropy at 298.15 K (vibrations below 60 cm^-1 counted as 60): 452.1 J/(mol K)
Rotational constants (GHz): 1.372, 0.406, 0.361

### O=C1CC[C@H](O)C[C@@H]1C1CC1, C9H14O2

Frequencies (harmonic, cm-1): 69, 74, 110, 145, 206, 237, 266, 296, 334, 388, 396, 443, 494, 514, 574, 720, 752, 790, 827, 838, 866, 910, 939, 944, 994, 1004, 1050, 1060, 1073, 1078, 1104, 1112, 1128, 1131, 1154, 1199, 1201, 1228, 1230, 1266, 1277, 1295, 1327, 1341, 1347, 1364, 1402, 1443, 1447, 1475, 1480, 1493, 1512, 1521, 1776, 2971, 2992, 3026, 3031, 3049, 3076, 3106, 3126, 3138, 3148, 3174, 3227, 3242, 3840
Zero-point energy: 136.9 kcal/mol
Entropy at 298.15 K (vibrations below 60 cm^-1 counted as 60): 423.8 J/(mol K)
Rotational constants (GHz): 1.749, 0.793, 0.587

### O=C1CC[C@H](O)C[C@@H]1CO, C7H12O3

Frequencies (harmonic, cm-1): 77, 101, 166, 188, 226, 271, 282, 321, 360, 402, 453, 491, 516, 543, 601, 712, 741, 823, 891, 923, 967, 1001, 1053, 1076, 1084, 1104, 1109, 1132, 1137, 1174, 1219, 1238, 1258, 1282, 1297, 1328, 1350, 1359, 1390, 1405, 1410, 1440, 1444, 1477, 1494, 1507, 1514, 1760, 2978, 3011, 3021, 3032, 3036, 3039, 3086, 3095, 3100, 3125, 3800, 3840
Zero-point energy: 119.0 kcal/mol
Entropy at 298.15 K (vibrations below 60 cm^-1 counted as 60): 402.8 J/(mol K)
Rotational constants (GHz): 2.346, 0.913, 0.702

### O=C1CC[C@H](O)C[C@H]1F, C6H9FO2

Frequencies (harmonic, cm-1): 86, 129, 191, 276, 281, 340, 349, 385, 435, 487, 584, 638, 731, 772, 845, 869, 933, 967, 1008, 1056, 1090, 1124, 1134, 1142, 1164, 1223, 1249, 1269, 1332, 1342, 1366, 1379, 1391, 1416, 1434, 1476, 1488, 1501, 1798, 3025, 3041, 3054, 3059, 3068, 3086, 3120, 3132, 3843
Zero-point energy: 93.1 kcal/mol
Entropy at 298.15 K (vibrations below 60 cm^-1 counted as 60): 372.3 J/(mol K)
Rotational constants (GHz): 2.430, 1.480, 1.071